## Bonds broken and formed (computed, gas phase, 298.15 K, bond dissociation enthalpies in kJ/mol, ±1.9 kJ/mol)

C#CNC(=S)NN + F -> C#CNF + NNC=S
Broken: N-C in C#CNC(=S)NN 311.0, F-H in F 570.3
Formed: N-F in C#CNF 201.7, C-H in NNC=S 387.7
ΔH = 881.3 - 589.4 = 291.9 kJ/mol

OCCPCCO + F -> OCF + CPCCO
Broken: C-C in OCCPCCO 347.9, F-H in F 570.3
Formed: C-F in OCF 487.8, C-H in CPCCO 407.0
ΔH = 918.2 - 894.8 = 23.4 kJ/mol